**Enthalpies of homolysis, computed (isolated molecules, 298.15 K, ±3 kJ/mol)**

CC(=O)Oc1c[nH]c2cc(C#N)ccc12

bond: radicals formed; enthalpy of homolysis (kJ/mol)
C-C: [CH3] + N#Cc1ccc2c(O[C]=O)c[nH]c2c1; 400.8
C-O: C[C]=O + N#Cc1ccc2c([O])c[nH]c2c1; 287.7
C-O: CC([O])=O + N#Cc1ccc2[c]c[nH]c2c1; 439.4
C-C: CC(=O)Oc1c[nH]c2c[c]ccc12 + [C]#N; 565.0
C-H: [CH2]C(=O)Oc1c[nH]c2cc(C#N)ccc12 + [H]; 409.9
C-H: CC(=O)Oc1[c][nH]c2cc(C#N)ccc12 + [H]; 502.8
N-H: CC(=O)OC1=C[N]c2cc(C#N)ccc21 + [H]; 376.4
C-H: CC(=O)Oc1c[nH]c2[c]c(C#N)ccc12 + [H]; 483.1
C-H: CC(=O)Oc1c[nH]c2cc(C#N)[c]cc12 + [H]; 481.0
C-H: CC(=O)Oc1c[nH]c2cc(C#N)c[c]c12 + [H]; 478.8

CC(=O)Oc1c[nH]c2cc(C(C)(C)C)ccc12

C-C: [CH3] + CC(C)(C)c1ccc2c(O[C]=O)c[nH]c2c1; 395.8
C-O: C[C]=O + CC(C)(C)c1ccc2c([O])c[nH]c2c1; 279.5
C-O: CC([O])=O + CC(C)(C)c1ccc2[c]c[nH]c2c1; 438.7
C-C: CC(=O)Oc1c[nH]c2c[c]ccc12 + C[C](C)C; 412.1
C-C: C[C](C)c1ccc2c(OC(C)=O)c[nH]c2c1 + [CH3]; 317.3
C-H: [CH2]C(=O)Oc1c[nH]c2cc(C(C)(C)C)ccc12 + [H]; 411.7
C-H: CC(=O)Oc1[c][nH]c2cc(C(C)(C)C)ccc12 + [H]; 502.2
N-H: CC(=O)OC1=C[N]c2cc(C(C)(C)C)ccc21 + [H]; 368.8
C-H: CC(=O)Oc1c[nH]c2[c]c(C(C)(C)C)ccc12 + [H]; 470.2
C-H: [CH2]C(C)(C)c1ccc2c(OC(C)=O)c[nH]c2c1 + [H]; 426.7
C-H: CC(=O)Oc1c[nH]c2cc(C(C)(C)C)[c]cc12 + [H]; 467.7
C-H: CC(=O)Oc1c[nH]c2cc(C(C)(C)C)c[c]c12 + [H]; 474.8

CC(=O)Oc1c[nH]c2cc(C(C)C)ccc12

C-C: [CH3] + CC(C)c1ccc2c(O[C]=O)c[nH]c2c1; 396.0
C-O: C[C]=O + CC(C)c1ccc2c([O])c[nH]c2c1; 279.4
C-O: CC([O])=O + CC(C)c1ccc2[c]c[nH]c2c1; 438.7
C-C: CC(=O)Oc1c[nH]c2c[c]ccc12 + C[CH]C; 421.8
C-C: C[CH]c1ccc2c(OC(C)=O)c[nH]c2c1 + [CH3]; 316.5
C-H: [CH2]C(=O)Oc1c[nH]c2cc(C(C)C)ccc12 + [H]; 409.1
C-H: CC(=O)Oc1[c][nH]c2cc(C(C)C)ccc12 + [H]; 502.3
N-H: CC(=O)OC1=C[N]c2cc(C(C)C)ccc21 + [H]; 368.1
C-H: CC(=O)Oc1c[nH]c2[c]c(C(C)C)ccc12 + [H]; 474.2
C-H: C[C](C)c1ccc2c(OC(C)=O)c[nH]c2c1 + [H]; 362.7
C-H: [CH2]C(C)c1ccc2c(OC(C)=O)c[nH]c2c1 + [H]; 424.6
C-H: CC(=O)Oc1c[nH]c2cc(C(C)C)[c]cc12 + [H]; 470.6
C-H: CC(=O)Oc1c[nH]c2cc(C(C)C)c[c]c12 + [H]; 475.0

CC(=O)Oc1c[nH]c2cc(C=O)ccc12

C-C: [CH3] + O=[C]Oc1c[nH]c2cc(C=O)ccc12; 399.2
C-O: C[C]=O + [O]c1c[nH]c2cc(C=O)ccc12; 285.1
C-O: CC([O])=O + O=Cc1ccc2[c]c[nH]c2c1; 438.8
C-C: CC(=O)Oc1c[nH]c2c[c]ccc12 + [CH]=O; 421.4
C-H: [CH2]C(=O)Oc1c[nH]c2cc(C=O)ccc12 + [H]; 409.7
C-H: CC(=O)Oc1[c][nH]c2cc(C=O)ccc12 + [H]; 502.0
N-H: CC(=O)OC1=C[N]c2cc(C=O)ccc21 + [H]; 376.1
C-H: CC(=O)Oc1c[nH]c2[c]c(C=O)ccc12 + [H]; 479.5
C-H: CC(=O)Oc1c[nH]c2cc([C]=O)ccc12 + [H]; 379.9
C-H: CC(=O)Oc1c[nH]c2cc(C=O)[c]cc12 + [H]; 476.5
C-H: CC(=O)Oc1c[nH]c2cc(C=O)c[c]c12 + [H]; 477.6